Computed electron affinities of radicals (gas phase, 298.15 K, machine-learned potential, ±0.02 eV)

radical,anion,electron affinity (eV)
C=CC[C]1CCCC1=O,C=CC[C-]1CCCC1=O,1.692
C=CCC1CC[CH]C1=O,C=CCC1CC[CH-]C1=O,1.827
[CH2]C(=O)n1cccn1,[CH2-]C(=O)n1cccn1,2.282